Distorted molecules: calculated positions (Å), relaxed positions (Å), forces (eV/Å, ±0.009) and work on the way back, half of force times distance (eV); atoms in the order of the SMILES, hydrogens last

## NCCCc1ccco1

20
positions, relaxed positions, forces, work
N -2.068 0.120 -1.387 -2.068 0.120 -1.387 0.026 0.102 0.124 0.000
C -1.871 -0.448 -0.051 -1.871 -0.448 -0.051 0.411 -0.957 -0.471 0.000
C -1.352 0.550 0.922 -1.431 0.625 0.932 -3.554 3.589 0.193 0.276
C -0.141 1.334 0.510 -0.141 1.334 0.510 0.895 -0.336 -0.189 0.000
C 0.981 0.396 0.253 0.981 0.396 0.253 0.401 0.150 -0.156 0.000
C 1.722 0.106 -0.847 1.722 0.106 -0.847 0.009 -0.015 0.020 0.000
C 2.637 -0.930 -0.463 2.637 -0.930 -0.463 0.014 -0.018 -0.018 0.000
C 2.378 -1.190 0.839 2.378 -1.190 0.839 0.006 0.004 -0.032 0.000
O 1.371 -0.394 1.295 1.371 -0.394 1.295 -0.020 0.013 0.013 0.000
H -1.173 0.249 -1.839 -1.173 0.249 -1.839 0.010 0.002 -0.014 0.000
H -2.581 -0.530 -1.967 -2.581 -0.530 -1.967 0.004 -0.015 0.034 0.000
H -1.143 -1.268 -0.042 -1.143 -1.268 -0.042 -0.098 -0.303 -0.255 0.000
H -2.823 -0.861 0.281 -2.823 -0.861 0.281 0.059 0.112 0.104 0.000
H -2.222 1.371 1.023 -2.222 1.371 1.023 1.642 -1.552 -0.136 0.000
H -1.287 0.168 1.913 -1.287 0.168 1.913 0.411 -0.639 0.682 0.000
H 0.147 2.049 1.282 0.147 2.049 1.282 -0.096 -0.055 0.040 0.000
H -0.313 1.904 -0.403 -0.313 1.904 -0.403 -0.122 -0.071 0.042 0.000
H 1.635 0.581 -1.808 1.635 0.581 -1.808 0.007 -0.002 0.000 0.000
H 3.382 -1.409 -1.072 3.382 -1.409 -1.072 -0.002 -0.003 0.005 0.000
H 2.799 -1.872 1.553 2.799 -1.872 1.553 -0.003 -0.010 0.013 0.000

Sum of the work: 0.276 eV. Energy above the relaxed shape: 0.298 eV

## C#CCCC(=C=O)C(=C)C

20
positions, relaxed positions, forces, work
C 1.400 3.073 -0.559 1.400 3.073 -0.559 -0.004 0.027 0.013 0.000
C 1.380 1.943 -0.980 1.380 1.943 -0.980 0.105 0.002 -0.007 0.000
C 1.291 0.575 -1.484 1.291 0.575 -1.484 -0.660 0.383 -0.423 0.000
C -0.211 0.137 -1.561 -0.164 0.082 -1.512 3.037 -3.950 3.043 0.255
C -0.763 -0.042 -0.133 -0.763 -0.042 -0.133 -0.228 0.518 -0.639 0.000
C -1.560 0.929 0.283 -1.560 0.929 0.283 -0.046 -0.056 0.139 0.000
O -2.273 1.779 0.628 -2.273 1.779 0.628 -0.006 0.052 -0.015 0.000
C -0.442 -1.142 0.779 -0.442 -1.142 0.779 0.134 -0.043 -0.229 0.000
C 0.350 -2.161 0.412 0.350 -2.161 0.412 -0.032 0.029 0.022 0.000
C -1.043 -1.077 2.154 -1.043 -1.077 2.154 -0.013 0.017 0.000 0.000
H 1.431 4.066 -0.188 1.431 4.066 -0.188 -0.004 0.003 0.001 0.000
H 1.889 -0.081 -0.853 1.889 -0.081 -0.853 -0.245 -0.125 0.023 0.000
H 1.709 0.532 -2.491 1.709 0.532 -2.491 0.078 0.029 0.009 0.000
H -0.206 -0.894 -1.999 -0.206 -0.894 -1.999 -0.242 0.880 0.024 0.000
H -0.756 0.767 -2.120 -0.756 0.767 -2.120 -1.893 2.227 -1.919 0.000
H 0.795 -2.227 -0.569 0.795 -2.227 -0.569 0.006 0.006 -0.029 0.000
H 0.561 -2.960 1.107 0.561 -2.960 1.107 0.006 -0.020 0.009 0.000
H -0.708 -0.182 2.680 -0.708 -0.182 2.680 -0.003 0.006 0.004 0.000
H -0.759 -1.947 2.740 -0.759 -1.947 2.740 0.005 0.012 -0.021 0.000
H -2.132 -1.038 2.102 -2.132 -1.038 2.102 0.002 0.003 -0.003 0.000

Sum of the work: 0.255 eV. Energy above the relaxed shape: 0.238 eV

## CS/C=C\CC1CC1

20
positions, relaxed positions, forces, work
C -2.806 2.681 -1.360 -2.859 2.710 -1.314 -1.818 4.255 -0.614 0.096
S -2.369 1.167 -0.863 -2.393 1.080 -0.704 2.078 -4.052 2.688 0.365
C -1.013 1.552 0.346 -0.985 1.524 0.239 0.836 -3.488 -1.305 0.130
C -0.010 0.698 0.743 -0.037 0.665 0.625 -5.427 -1.937 -3.074 0.287
C -0.017 -0.821 0.371 0.014 -0.788 0.270 0.237 9.301 -11.354 0.731
C 1.330 -1.128 -0.051 1.405 -1.233 -0.103 4.806 -2.418 -2.731 0.378
C 1.757 -2.590 0.053 1.804 -2.663 0.114 0.952 -3.323 1.130 0.178
C 2.453 -1.503 0.887 2.373 -1.580 0.992 -9.040 -2.120 5.321 0.723
H -2.986 3.417 -0.532 -3.066 3.383 -0.485 0.005 -0.686 -0.526 -0.001
H -2.053 3.124 -1.987 -2.079 3.125 -1.948 0.128 0.315 -0.501 -0.011
H -3.773 2.607 -1.925 -3.765 2.580 -1.899 0.948 0.040 0.427 0.009
H -1.004 2.547 0.553 -0.944 2.563 0.544 0.113 2.726 0.752 0.022
H 0.795 0.871 1.304 0.763 1.044 1.252 2.714 1.679 2.341 0.041
H -0.775 -1.038 -0.540 -0.680 -0.992 -0.549 1.603 0.480 2.179 0.077
H -0.178 -1.356 1.058 -0.322 -1.389 1.122 -2.891 -7.297 9.801 0.642
H 1.946 -0.789 -0.889 1.826 -0.743 -0.971 -1.660 1.017 -0.581 0.147
H 2.467 -3.317 -0.518 2.460 -3.127 -0.606 -1.167 2.348 -0.120 0.232
H 1.119 -3.399 0.563 1.065 -3.320 0.546 0.442 1.971 -0.257 0.068
H 3.420 -1.441 0.910 3.413 -1.318 0.866 5.183 1.167 -0.579 0.066
H 1.935 -1.521 2.055 2.011 -1.521 2.009 1.959 0.021 -2.995 0.143

Sum of the work: 4.323 eV. Energy above the relaxed shape: 4.213 eV

## CS(=O)(=O)[C@@H](C=O)CN

18
positions, relaxed positions, forces, work
C -1.661 -0.615 -1.100 -1.623 -0.498 -1.105 0.741 0.760 -0.178 0.059
S -0.138 -1.350 -0.975 -0.113 -1.349 -0.789 -19.371 3.123 44.236 3.873
O -0.233 -2.408 0.236 -0.366 -2.392 0.158 -0.544 2.979 -5.275 0.266
O 0.509 -1.547 -1.924 0.495 -1.652 -2.055 21.977 -8.048 -36.741 2.675
C 1.033 -0.252 -0.040 0.986 -0.167 0.005 -2.982 4.314 1.817 0.294
C 1.115 1.049 -0.790 1.195 1.043 -0.880 2.995 -2.070 -1.694 0.202
O 1.085 2.152 -0.345 1.137 2.174 -0.462 -0.783 1.342 0.701 -0.047
C 0.821 0.210 1.423 0.637 0.163 1.448 -3.521 0.210 -0.440 0.313
N -0.753 1.027 1.532 -0.605 0.927 1.538 3.214 -5.726 -0.870 0.522
H -2.275 -1.302 -1.561 -2.265 -1.231 -1.588 -1.519 -1.339 -1.125 -0.040
H -2.052 -0.213 -0.210 -2.027 -0.153 -0.160 -0.044 -0.067 1.443 0.034
H -1.426 0.202 -1.704 -1.427 0.333 -1.779 -0.246 1.508 -1.542 0.157
H 1.891 -0.828 0.055 1.919 -0.743 -0.031 1.757 -1.143 -1.018 0.020
H 1.496 0.871 -1.809 1.421 0.828 -1.936 -0.583 0.441 -0.649 0.054
H 0.367 -0.660 1.829 0.508 -0.776 1.980 0.745 -0.961 1.330 0.209
H 1.735 0.673 1.949 1.498 0.682 1.878 -1.763 -0.536 -0.955 0.240
H -0.553 1.881 1.189 -0.427 1.890 1.285 0.501 3.935 -0.022 0.048
H -0.868 0.768 2.481 -0.942 0.919 2.490 -0.572 1.278 0.983 0.122

Sum of the work: 9.001 eV. Energy above the relaxed shape: 8.166 eV

## C[Si](C)(C)c1cc(S)on1

21
positions, relaxed positions, forces, work
C -0.637 0.614 2.176 -0.583 0.546 2.190 3.297 -3.942 1.146 0.231
Si -0.515 -0.575 0.702 -0.515 -0.575 0.702 -0.256 0.498 0.193 0.000
C -2.204 -1.176 0.218 -2.204 -1.176 0.218 0.023 -0.053 -0.040 0.000
C 0.654 -1.993 1.020 0.654 -1.993 1.020 0.007 0.074 0.156 0.000
C 0.187 0.427 -0.728 0.187 0.427 -0.728 0.014 -0.043 -0.038 0.000
C 1.444 1.097 -0.841 1.444 1.097 -0.841 0.009 -0.005 0.000 0.000
C 1.410 1.646 -2.082 1.410 1.646 -2.082 0.008 0.022 -0.015 0.000
S 2.580 2.612 -2.936 2.580 2.612 -2.936 0.008 -0.003 0.012 0.000
O 0.256 1.362 -2.698 0.256 1.362 -2.698 0.004 0.007 0.013 0.000
N -0.526 0.576 -1.819 -0.526 0.576 -1.819 -0.006 -0.013 -0.013 0.000
H -1.254 1.388 2.014 -1.254 1.388 2.014 -2.165 2.783 -0.471 0.000
H 0.402 0.948 2.429 0.402 0.948 2.429 -0.866 0.041 -0.265 0.000
H -0.943 0.005 3.066 -0.943 0.005 3.066 -0.041 0.625 -0.661 0.000
H -2.646 -1.767 1.022 -2.646 -1.767 1.022 -0.009 -0.002 0.007 0.000
H -2.154 -1.797 -0.676 -2.154 -1.797 -0.676 -0.016 -0.012 -0.009 0.000
H -2.868 -0.339 0.002 -2.868 -0.339 0.002 0.012 0.005 0.007 0.000
H 0.715 -2.652 0.154 0.715 -2.652 0.154 -0.032 0.041 -0.009 0.000
H 1.660 -1.632 1.238 1.660 -1.632 1.238 0.012 -0.013 0.002 0.000
H 0.321 -2.585 1.873 0.321 -2.585 1.873 0.010 -0.005 -0.012 0.000
H 2.239 1.158 -0.120 2.239 1.158 -0.120 0.001 0.000 0.005 0.000
H 1.822 2.751 -4.028 1.822 2.751 -4.028 -0.014 -0.002 -0.011 0.000

Sum of the work: 0.231 eV. Energy above the relaxed shape: 0.214 eV